**Reaction enthalpies from bond strengths (computed, isolated molecules, 298.15 K, bond dissociation enthalpies in kcal/mol, ±0.6 kcal/mol)**

COc1ccc(CCCF)cc1 + chlorine (ClCl) -> hydrogen chloride (Cl) + COc1ccc(CCCF)cc1Cl: ΔH -27.9 kcal/mol
  broken: H-C in COc1ccc(CCCF)cc1 112.5, Cl-Cl in chlorine (ClCl) 57.8
  formed: H-Cl in hydrogen chloride (Cl) 103.0, C-Cl in COc1ccc(CCCF)cc1Cl 95.2

C=CCC(=O)OC(=O)Cc1ccncc1 + chloromethane (CCl) -> C=CCC(=O)OC + O=C(Cl)Cc1ccncc1: ΔH 3.9 kcal/mol
  broken: O-C in C=CCC(=O)OC(=O)Cc1ccncc1 91.8, C-Cl in chloromethane (CCl) 83.6
  formed: O-C in C=CCC(=O)OC 87.8, C-Cl in O=C(Cl)Cc1ccncc1 83.7